**Heats of reaction, calculated (gas phase, 298.15 K, machine-learned potential, ±0.04 eV)**

reaction: type; heat of reaction (eV); ΔG (eV)
CC(C)(C)C1CCCC1(Cl)CSc1ncco1 + OO -> CC(C)(C)C1CCCC1(Cl)CS(=O)c1ncco1 + O: oxidation of the sulfur atom with hydrogen peroxide; -1.838; -1.797
CC(C)(C)C1CCCC1(Cl)CSc1ncco1 + C -> CC(C)C + CC1CCCC1(Cl)CSc1ncco1: exchange of groups with methane; -0.086; -0.205
CC(C)(C)C1CCCC1(Cl)CSc1ncco1 + ClCl -> CC(C)(C)C1(Cl)CCCC1(Cl)CSc1ncco1 + Cl: chlorination of a saturated carbon; -1.199; -1.146
CC(C)(C)C1CCCC1(Cl)CSc1ncco1 -> CC(C)(C)C1CCCC1=CSc1ncco1 + Cl: loss of hydrogen chloride; 0.449; -0.056